## Computed isomers (isolated molecules, 298.15 K)

### C12H14BrNO2 (±0.011 eV)

{"isomer": "O=[N+]([O-])c1ccc([C@H]2CC[C@H](Br)CC2)cc1", "delta_h_relative_to_the_lowest_isomer_listed_ev": 0.013}
{"isomer": "O=[N+]([O-])c1ccc([C@H]2CC[C@@H](Br)CC2)cc1", "delta_h_relative_to_the_lowest_isomer_listed_ev": 0.000}

### C7H10O4 (±0.009 eV)

{"isomer": "COC[C@@H]1COC(=O)[C@H]1C=O", "delta_h_relative_to_the_lowest_isomer_listed_ev": 0.000}
{"isomer": "COC[C@@H]1COC(=O)[C@@H]1C=O", "delta_h_relative_to_the_lowest_isomer_listed_ev": 0.051}

### C3H3ClN2O2 (±0.016 eV)

{"isomer": "N#CCN(Cl)C(=O)O", "delta_h_relative_to_the_lowest_isomer_listed_ev": 2.074}
{"isomer": "N#C[C@@H](Cl)C[N+](=O)[O-]", "delta_h_relative_to_the_lowest_isomer_listed_ev": 4.340}
{"isomer": "O=C1NC(=O)[C@@H](Cl)N1", "delta_h_relative_to_the_lowest_isomer_listed_ev": 0.000}

### C6H15N3 (±0.008 eV)

{"isomer": "NC[C@@H]1CCNC[C@H]1N", "delta_h_relative_to_the_lowest_isomer_listed_ev": 0.000}
{"isomer": "NC[C@@H]1CCNC[C@@H]1N", "delta_h_relative_to_the_lowest_isomer_listed_ev": 0.084}

### C9H15N3O7 (±0.013 eV)

{"isomer": "O=[N+]([O-])[C@@H]1C[C@](CCO)([N+](=O)[O-])[C@@H]2OCNC[C@@H]2O1", "delta_h_relative_to_the_lowest_isomer_listed_ev": 0.102}
{"isomer": "O=[N+]([O-])[C@@H]1C[C@@](CCO)([N+](=O)[O-])[C@@H]2OCNC[C@H]2O1", "delta_h_relative_to_the_lowest_isomer_listed_ev": 0.000}
{"isomer": "O=[N+]([O-])[C@@H]1C[C@@](CCO)([N+](=O)[O-])[C@@H]2OCNC[C@@H]2O1", "delta_h_relative_to_the_lowest_isomer_listed_ev": 0.021}
{"isomer": "O=[N+]([O-])[C@@H]1C[C@@](CCO)([N+](=O)[O-])[C@H]2OCNC[C@H]2O1", "delta_h_relative_to_the_lowest_isomer_listed_ev": 0.173}

### C8H15N2P (±0.009 eV)

{"isomer": "CP(C)[C@@]1(N)CCC[C@@H]1C#N", "delta_h_relative_to_the_lowest_isomer_listed_ev": 0.000}
{"isomer": "CP(C)[C@@]1(N)CCC[C@H]1C#N", "delta_h_relative_to_the_lowest_isomer_listed_ev": 0.085}

### C14H30NOPSi (±0.012 eV)

{"isomer": "CN1CO[C@@H](P(C)C)[C@@H]2[C@H]1CCC[C@H]2[Si](C)(C)C", "delta_h_relative_to_the_lowest_isomer_listed_ev": 0.091}
{"isomer": "CN1CO[C@@H](P(C)C)[C@@H]2[C@@H]1CCC[C@@H]2[Si](C)(C)C", "delta_h_relative_to_the_lowest_isomer_listed_ev": 0.165}
{"isomer": "CN1CO[C@@H](P(C)C)[C@@H]2[C@H]1CCC[C@@H]2[Si](C)(C)C", "delta_h_relative_to_the_lowest_isomer_listed_ev": 0.075}
{"isomer": "CN1CO[C@@H](P(C)C)[C@@H]2[C@H]([Si](C)(C)C)CCC[C@@H]21", "delta_h_relative_to_the_lowest_isomer_listed_ev": 0.000}

### C10H15N3O3S (±0.03 eV)

{"isomer": "CNc1cc(CS(N)(=O)=O)cc(NC(C)=O)c1", "delta_h_relative_to_the_lowest_isomer_listed_ev": 0.000}
{"isomer": "C=C(C(C)=O)[C@@H](CO)n1ncc(NO)c1SC", "delta_h_relative_to_the_lowest_isomer_listed_ev": 3.446}